# Tautomers, computed (gas phase, 298.15 K, machine-learned potential, ±0.4 kcal/mol)

tautomer A: tautomer B; ΔH (A to B) (kcal/mol); ΔG (A to B) (kcal/mol)
CN=C(O)C(N)[N+](=O)[O-]: CNC(=O)C(N)[N+](=O)[O-]; -14.2; -14.4
CN=C(O)C(N)=[N+]([O-])O: CNC(=O)C(N)[N+](=O)[O-]; -15.9; -16.7
CNC(O)=C(N)[N+](=O)[O-]: CNC(=O)C(N)[N+](=O)[O-]; -6.5; -7.2
CNC(=O)C(N)=[N+]([O-])O: CNC(=O)C(N)[N+](=O)[O-]; -2.2; -2.6